Enthalpies of isomers, computed (gas phase, 298.15 K):

C5H9BrO2 (±0.008 eV)

isomer: enthalpy above the lowest of these (eV)
OCCC/C(O)=C\Br: 0.118
OCCC/C(O)=C/Br: 0.000

C6H9NO4 (±0.009 eV)

NC(=O)CC(=O)[C@H](O)[C@@H]1CO1: 0.005
NC(=O)CC(=O)[C@H](O)[C@H]1CO1: 0.000

C20H38N2OS (±0.015 eV)

CS[C@H]1C[C@@H]2C[C@H]([C@H](C)[C@@H]3CCN[C@@H](CCO)C3)CCN[C@@H]2[C@@H]1C: 0.188
CS[C@H]1C[C@H]2C[C@H]([C@H](C)[C@@H]3CCN[C@H](CCO)C3)CCN[C@H]2[C@@H]1C: 0.000

C4H5N3O3 (±0.009 eV)

Nc1c(/C=N\O)noc1O: 0.105
Nc1c(/C=N/O)noc1O: 0.000

C9H16N2O2S (±0.01 eV)

C=C([C@H]1CCSCCC[C@@H]1N)[N+](=O)[O-]: 0.066
C=C([C@H]1CCSCCC[C@H]1N)[N+](=O)[O-]: 0.000

C7H10N2O2Si (±0.02 eV)

Nc1ccc([SiH2]C[N+](=O)[O-])cc1: 3.679
Nc1ccc(N([SiH3])C(=O)O)cc1: 0.000

C8H16N6O2S2 (±0.012 eV)

C[C@@H]1[C@H](NS(=O)(=O)c2nnn[nH]2)CCSC[C@H]1N: 0.236
C[C@H]1[C@H](NS(=O)(=O)c2nnn[nH]2)CCSC[C@H]1N: 0.181
C[C@H]1[C@H](N)CSCC[C@@H]1NS(=O)(=O)c1nnn[nH]1: 0.068
C[C@H]1[C@@H](N)CSCC[C@H]1NS(=O)(=O)c1nnn[nH]1: 0.000

C15H28ClFO6Si (±0.015 eV)

CCO[C@]1(/C=C(\CO)OCCO)O[C@H]([Si](C)(C)C)C[C@@H](O)[C@@]1(F)Cl: 0.195
CCO[C@]1(/C=C(/CO)OCCO)O[C@H]([Si](C)(C)C)C[C@@H](O)[C@]1(F)Cl: 0.154
CCO[C@]1(/C=C(\CO)OCCO)O[C@H]([Si](C)(C)C)C[C@H](O)[C@@]1(F)Cl: 0.000